Conformers (calculated, gas phase, atoms numbered as in the SMILES, hydrogens last, ±0.4 kJ/mol):

CN(c1cccc(Nc2ccccc2)n1)[C@@H]1CCC[C@H]1CO:

{"conformer": "1", "shape": "C1-N2-C3-C4 -12°; C6-C7-N8-C9 -179°; C7-N8-C9-C10 44°; C1-N2-C16-C17 57°; C19-C20-C21-O22 59°; hydrogen bond O22-H···N15 2.09 Å", "relative_energy_kj_per_mol": 0.0}
{"conformer": "2", "shape": "C1-N2-C3-C4 -16°; C6-C7-N8-C9 1°; C7-N8-C9-C10 133°; C1-N2-C16-C17 50°; C19-C20-C21-O22 180°; hydrogen bond O22-H···N15 1.86 Å", "relative_energy_kj_per_mol": 0.1}
{"conformer": "3", "shape": "C1-N2-C3-C4 -2°; C6-C7-N8-C9 -20°; C7-N8-C9-C10 156°; C1-N2-C16-C17 59°; C19-C20-C21-O22 54°", "relative_energy_kj_per_mol": 18.6}
{"conformer": "4", "shape": "C1-N2-C3-C4 173°; C6-C7-N8-C9 -18°; C7-N8-C9-C10 157°; C1-N2-C16-C17 44°; C19-C20-C21-O22 61°", "relative_energy_kj_per_mol": 19.6}
{"conformer": "5", "shape": "C1-N2-C3-C4 3°; C6-C7-N8-C9 -21°; C7-N8-C9-C10 -24°; C1-N2-C16-C17 -128°; C19-C20-C21-O22 179°", "relative_energy_kj_per_mol": 20.5}

CN(c1cccc(OC(F)(F)F)c1)[C@@]12CCCCS[C@H]1CCS2:

{"conformer": "1", "shape": "C1-N2-C3-C4 75°; C6-C7-O8-C9 92°; C7-O8-C9-F10 178°; C1-N2-C14-C15 -179°", "relative_energy_kj_per_mol": 0.0}
{"conformer": "2", "shape": "C1-N2-C3-C4 77°; C6-C7-O8-C9 172°; C7-O8-C9-F10 65°; C1-N2-C14-C15 -180°", "relative_energy_kj_per_mol": 2.2}
{"conformer": "3", "shape": "C1-N2-C3-C4 77°; C6-C7-O8-C9 -3°; C7-O8-C9-F10 63°; C1-N2-C14-C15 -179°", "relative_energy_kj_per_mol": 3.1}
{"conformer": "4", "shape": "C1-N2-C3-C4 52°; C6-C7-O8-C9 147°; C7-O8-C9-F10 -47°; C1-N2-C14-C15 54°", "relative_energy_kj_per_mol": 5.8}
{"conformer": "5", "shape": "C1-N2-C3-C4 -48°; C6-C7-O8-C9 -152°; C7-O8-C9-F10 167°; C1-N2-C14-C15 -173°", "relative_energy_kj_per_mol": 12.2}

CN(c1cccc([N+](=O)[O-])c1NO)P(C)C:

{"conformer": "1", "shape": "C1-N2-C3-C4 58°; C6-C7-N8-O9 143°; C7-C11-N12-O13 -45°; C11-N12-O13-H24 106°; C1-N2-P14-C15 170°; hydrogen bond O13-H···O9 2.11 Å", "relative_energy_kj_per_mol": 0.0}
{"conformer": "2", "shape": "C1-N2-C3-C4 71°; C6-C7-N8-O9 -145°; C7-C11-N12-O13 50°; C11-N12-O13-H24 -104°; C1-N2-P14-C15 -98°; hydrogen bond O13-H···O9 2.07 Å", "relative_energy_kj_per_mol": 0.5}
{"conformer": "3", "shape": "C1-N2-C3-C4 43°; C6-C7-N8-O9 143°; C7-C11-N12-O13 -43°; C11-N12-O13-H24 104°; C1-N2-P14-C15 61°; hydrogen bond O13-H···O9 2.08 Å", "relative_energy_kj_per_mol": 5.5}
{"conformer": "4", "shape": "C1-N2-C3-C4 -106°; C6-C7-N8-O9 -15°; C7-C11-N12-O13 -128°; C11-N12-O13-H24 -64°; C1-N2-P14-C15 36°; hydrogen bond N12-H···O10 1.92 Å", "relative_energy_kj_per_mol": 7.3}
{"conformer": "5", "shape": "C1-N2-C3-C4 87°; C6-C7-N8-O9 13°; C7-C11-N12-O13 135°; C11-N12-O13-H24 60°; C1-N2-P14-C15 73°; hydrogen bond N12-H···O10 1.91 Å", "relative_energy_kj_per_mol": 12.3}

CN(c1cccc2c1CC2)[C@@H]1CC[C@@H]2CSCC[C@@H]21:

{"conformer": "1", "shape": "C1-N2-C3-C4 3°; C1-N2-C11-C12 29°; C13 on C14 axial; C11 on C19 equatorial", "relative_energy_kj_per_mol": 0.0}
{"conformer": "2", "shape": "C1-N2-C3-C4 -114°; C1-N2-C11-C12 -52°; C13 on C14 axial; C11 on C19 equatorial", "relative_energy_kj_per_mol": 1.5}
{"conformer": "3", "shape": "C1-N2-C3-C4 -89°; C1-N2-C11-C12 -180°; C13 on C14 axial; C11 on C19 equatorial", "relative_energy_kj_per_mol": 4.6}
{"conformer": "4", "shape": "C1-N2-C3-C4 -177°; C1-N2-C11-C12 23°; C13 on C14 axial; C11 on C19 equatorial", "relative_energy_kj_per_mol": 5.6}
{"conformer": "5", "shape": "C1-N2-C3-C4 171°; C1-N2-C11-C12 26°; C13 on C14 axial; C11 on C19 equatorial", "relative_energy_kj_per_mol": 6.0}

CN(c1cccc2c1CC2)[C@@H]1CC[C@H]2CSCC[C@@H]21:

{"conformer": "1", "shape": "C1-N2-C3-C4 -7°; C1-N2-C11-C12 51°; C13 on C14 equatorial; C11 on C19 equatorial", "relative_energy_kj_per_mol": 0.0}
{"conformer": "2", "shape": "C1-N2-C3-C4 4°; C1-N2-C11-C12 53°; C13 on C14 equatorial; C11 on C19 equatorial", "relative_energy_kj_per_mol": 4.6}
{"conformer": "3", "shape": "C1-N2-C3-C4 156°; C1-N2-C11-C12 54°; C13 on C14 equatorial; C11 on C19 equatorial", "relative_energy_kj_per_mol": 6.9}
{"conformer": "4", "shape": "C1-N2-C3-C4 164°; C1-N2-C11-C12 55°; C13 on C14 equatorial; C11 on C19 equatorial", "relative_energy_kj_per_mol": 11.7}

CN(c1cccc2c1CC2)[C@@H]1CC[C@H]2CSCC[C@H]21:

{"conformer": "1", "shape": "C1-N2-C3-C4 4°; C1-N2-C11-C12 51°", "relative_energy_kj_per_mol": 0.0}
{"conformer": "2", "shape": "C1-N2-C3-C4 -174°; C1-N2-C11-C12 2°; C13 on C14 axial; C11 on C19 equatorial", "relative_energy_kj_per_mol": 1.7}
{"conformer": "3", "shape": "C1-N2-C3-C4 -177°; C1-N2-C11-C12 4°; C13 on C14 axial; C11 on C19 equatorial", "relative_energy_kj_per_mol": 1.7}
{"conformer": "4", "shape": "C1-N2-C3-C4 -149°; C1-N2-C11-C12 68°; C13 on C14 axial; C11 on C19 equatorial", "relative_energy_kj_per_mol": 2.1}
{"conformer": "5", "shape": "C1-N2-C3-C4 -168°; C1-N2-C11-C12 66°; C13 on C14 axial; C11 on C19 equatorial", "relative_energy_kj_per_mol": 3.3}